Isomers (computed, isolated molecules, 298.15 K, ±0.9 kJ/mol)

C16H27NOS

{"isomer": "O=C(NC1CCCCCC1)[C@@]12CCCC[C@@H]1CSC2", "relative_enthalpy_kj_per_mol": 0.0}
{"isomer": "O=C(NC1CCCCCC1)[C@@]12CCCC[C@H]1CSC2", "relative_enthalpy_kj_per_mol": 1.7}

C11H13NOS2

{"isomer": "C=C[C@@H](S/C=C/c1ccncc1)[S@](C)=O", "relative_enthalpy_kj_per_mol": 0.0}
{"isomer": "C=C[C@@H](S/C=C/c1ccncc1)[S@@](C)=O", "relative_enthalpy_kj_per_mol": 1.5}
{"isomer": "C=C[C@@H](S/C=C\\c1ccncc1)[S@@](C)=O", "relative_enthalpy_kj_per_mol": 4.5}
{"isomer": "C=C[C@@H](S/C=C\\c1ccncc1)[S@](C)=O", "relative_enthalpy_kj_per_mol": 5.9}

C8H14N2O

{"isomer": "CC(=O)NC/C=N/CC1CC1", "relative_enthalpy_kj_per_mol": 0.0}
{"isomer": "CC(=O)NC/C=N\\CC1CC1", "relative_enthalpy_kj_per_mol": 26.6}

C6H7NO3

{"isomer": "N#CC/C=C(\\O)CC(=O)O", "relative_enthalpy_kj_per_mol": 0.0}
{"isomer": "N#CC/C=C(/O)CC(=O)O", "relative_enthalpy_kj_per_mol": 13.0}

C8H16OS

{"isomer": "CS/C=C/OCC(C)(C)C", "relative_enthalpy_kj_per_mol": 0.0}
{"isomer": "CS/C=C\\OCC(C)(C)C", "relative_enthalpy_kj_per_mol": 5.9}

C10H17NO

{"isomer": "COC[C@H]1C=C[C@H](N(C)C)C=C1", "relative_enthalpy_kj_per_mol": 0.0}
{"isomer": "COC[C@H]1C=C[C@@H](N(C)C)C=C1", "relative_enthalpy_kj_per_mol": 0.1}